# Computed bond strengths (gas phase, 298.15 K, some bonds left out, ±0.5 kcal/mol)

## CC1(C)CSC2NCC21

bond: radicals formed; bond dissociation enthalpy (kcal/mol)
C-H: CC1(C)CSC2NC[C]21 + hydrogen atom, [H]; 103.5
C-H: [CH2]C1(C)CSC2NCC21 + hydrogen atom, [H]; 101.8
C-H: CC1(C)CS[C]2NCC21 + hydrogen atom, [H]; 96.9
N-H: CC1(C)CSC2[N]CC21 + hydrogen atom, [H]; 95.1
C-H: CC1(C)CSC2N[CH]C21 + hydrogen atom, [H]; 94.3
C-H: CC1(C)[CH]SC2NCC21 + hydrogen atom, [H]; 92.4
C-C: methyl radical, [CH3] + C[C]1CSC2NCC12; 87.6

## CN=C(CB(O)O)CC(=O)O

O-H: CN=C(CB([O])O)CC(=O)O + hydrogen atom, [H]; 115.3
O-H: CN=C(CB(O)O)CC([O])=O + hydrogen atom, [H]; 110.9
C-O: CN=C(C[C]=O)CB(O)O + hydroxyl radical, [OH]; 109.5
C-B: [CH2]C(CC(=O)O)=NC + O[B]O; 98.4
C-H: CN=C([CH]C(=O)O)CB(O)O + hydrogen atom, [H]; 90.8
C-H: CN=C([CH]B(O)O)CC(=O)O + hydrogen atom, [H]; 90.7
C-C: CN=[C]CC(=O)O + [CH2]B(O)O; 88.9
C-H: [CH2]N=C(CB(O)O)CC(=O)O + hydrogen atom, [H]; 87.4
C-C: CN=[C]CB(O)O + [CH2]C(=O)O; 82.8
C-C: [CH2]C(CB(O)O)=NC + O=[C]O; 82.2
C-N: methyl radical, [CH3] + [N]=C(CB(O)O)CC(=O)O; 76.0

## CC(C)(C)n1nnnc1C(F)(F)F

C-F: CC(C)(C)n1nnnc1[C](F)F + fluorine atom, [F]; 120.1
C-C: CC(C)(C)n1[c]nnn1 + F[C](F)F; 108.3
C-H: [CH2]C(C)(C)n1nnnc1C(F)(F)F + hydrogen atom, [H]; 103.3
C-N: tert-butyl radical, C[C](C)C + FC(F)(F)C1=NN=N[N]1; 100.1
C-C: methyl radical, [CH3] + C[C](C)n1nnnc1C(F)(F)F; 84.3

## CP(C)C(OC(F)(F)F)C(C)(CO)c1ccccn1

C-F: CP(C)C(O[C](F)F)C(C)(CO)c1ccccn1 + fluorine atom, [F]; 127.0
C-H: CP(C)C(OC(F)(F)F)C(C)(CO)c1cc[c]cn1 + hydrogen atom, [H]; 114.0
C-H: CP(C)C(OC(F)(F)F)C(C)(CO)c1[c]cccn1 + hydrogen atom, [H]; 112.6
C-H: CP(C)C(OC(F)(F)F)C(C)(CO)c1c[c]ccn1 + hydrogen atom, [H]; 112.0
C-H: CP(C)C(OC(F)(F)F)C(C)(CO)c1ccc[c]n1 + hydrogen atom, [H]; 107.9
O-H: CP(C)C(OC(F)(F)F)C(C)(C[O])c1ccccn1 + hydrogen atom, [H]; 107.5
C-H: [CH2]C(CO)(c1ccccn1)C(OC(F)(F)F)P(C)C + hydrogen atom, [H]; 102.3
C-H: [CH2]P(C)C(OC(F)(F)F)C(C)(CO)c1ccccn1 + hydrogen atom, [H]; 97.8
C-O: [CH2]C(C)(c1ccccn1)C(OC(F)(F)F)P(C)C + hydroxyl radical, [OH]; 97.6
C-C: C[C](CO)C(OC(F)(F)F)P(C)C + [c]1ccccn1; 97.5
C-H: CP(C)[C](OC(F)(F)F)C(C)(CO)c1ccccn1 + hydrogen atom, [H]; 95.9
C-H: CP(C)C(OC(F)(F)F)C(C)([CH]O)c1ccccn1 + hydrogen atom, [H]; 94.0
C-O: CP(C)C([O])C(C)(CO)c1ccccn1 + F[C](F)F; 92.4
C-O: CP(C)[CH]C(C)(CO)c1ccccn1 + [O]C(F)(F)F; 92.3
C-C: CP(C)C(OC(F)(F)F)[C](CO)c1ccccn1 + methyl radical, [CH3]; 76.2
C-P: methyl radical, [CH3] + C[P]C(OC(F)(F)F)C(C)(CO)c1ccccn1; 73.3
C-C: CP(C)[CH]OC(F)(F)F + C[C](CO)c1ccccn1; 73.2
C-C: C[C](c1ccccn1)C(OC(F)(F)F)P(C)C + [CH2]O; 72.7
C-P: C[P]C + CC([CH]OC(F)(F)F)(CO)c1ccccn1; 68.9

## COP(=O)(OC)c1cccc(CC#N)c1

C-H: COP(=O)(OC)c1cc[c]c(CC#N)c1 + hydrogen atom, [H]; 113.9
C-H: COP(=O)(OC)c1[c]ccc(CC#N)c1 + hydrogen atom, [H]; 113.8
C-H: COP(=O)(OC)c1[c]c(CC#N)ccc1 + hydrogen atom, [H]; 113.6
C-H: COP(=O)(OC)c1c[c]cc(CC#N)c1 + hydrogen atom, [H]; 113.1
O-P: methoxy radical, C[O] + CO[P](=O)c1cccc(CC#N)c1; 109.9
C-C: [CH2]c1cccc(P(=O)(OC)OC)c1 + [C]#N; 107.7
C-P: CO[P](=O)OC + N#CCc1c[c]ccc1; 103.7
C-H: [CH2]OP(=O)(OC)c1cccc(CC#N)c1 + hydrogen atom, [H]; 99.3
C-C: COP(=O)(OC)c1c[c]ccc1 + [CH2]C#N; 95.5
C-O: methyl radical, [CH3] + COP([O])(=O)c1cccc(CC#N)c1; 91.0
C-H: COP(=O)(OC)c1cccc([CH]C#N)c1 + hydrogen atom, [H]; 82.7

## CC(=O)c1ccc(C=O)cn1

C-H: CC(=O)c1[c]cc(C=O)cn1 + hydrogen atom, [H]; 115.3
C-H: CC(=O)c1c[c]c(C=O)cn1 + hydrogen atom, [H]; 113.0
C-H: CC(=O)c1ccc(C=O)[c]n1 + hydrogen atom, [H]; 107.8
C-C: CC(=O)c1cc[c]cn1 + formyl radical, [CH]=O; 98.2
C-H: [CH2]C(=O)c1ccc(C=O)cn1 + hydrogen atom, [H]; 95.5
C-C: acetyl radical, C[C]=O + O=Cc1cc[c]nc1; 93.5
C-H: CC(=O)c1ccc([C]=O)cn1 + hydrogen atom, [H]; 91.3
C-C: methyl radical, [CH3] + O=[C]c1ccc(C=O)cn1; 89.2

## CP(C)CC#N

C-C: [CH2]P(C)C + [C]#N; 117.8
C-H: [CH2]P(C)CC#N + hydrogen atom, [H]; 99.0
C-H: CP(C)[CH]C#N + hydrogen atom, [H]; 90.4
C-P: methyl radical, [CH3] + C[P]CC#N; 76.3
C-P: C[P]C + [CH2]C#N; 68.6

## O=Cc1cccc2ccc(C3CC3)cc12

C-H: O=Cc1c[c]cc2ccc(C3CC3)cc12 + hydrogen atom, [H]; 113.3
C-C: O=Cc1cccc2cc[c]cc12 + [CH]1CC1; 113.3
C-H: O=Cc1[c]ccc2ccc(C3CC3)cc12 + hydrogen atom, [H]; 113.1
C-H: O=Cc1cccc2[c]cc(C3CC3)cc12 + hydrogen atom, [H]; 113.0
C-H: O=Cc1cc[c]c2ccc(C3CC3)cc12 + hydrogen atom, [H]; 112.9
C-H: O=Cc1cccc2c[c]c(C3CC3)cc12 + hydrogen atom, [H]; 112.1
C-H: O=Cc1cccc2ccc(C3CC3)[c]c12 + hydrogen atom, [H]; 111.9
C-H: O=Cc1cccc2ccc(C3[CH]C3)cc12 + hydrogen atom, [H]; 108.4
C-C: formyl radical, [CH]=O + [c]1cccc2ccc(C3CC3)cc12; 98.8
C-H: O=Cc1cccc2ccc([C]3CC3)cc12 + hydrogen atom, [H]; 96.6
C-H: O=[C]c1cccc2ccc(C3CC3)cc12 + hydrogen atom, [H]; 90.2